# Geometry, calculated (gas phase, Å, at the energy minimum)

22
C7H10O4S
S 0.970 0.232 -2.440
H 0.752 0.112 4.383
H 0.413 -2.059 -2.480
H -0.542 -1.035 4.810
C -0.045 1.648 -0.303
O 2.121 -0.027 -1.624
O -0.846 -1.511 2.299
H -1.261 0.825 -2.021
C 0.513 -1.280 -3.230
H -0.728 2.493 -0.273
C -0.650 -0.394 -0.241
O -0.226 0.643 2.013
H -0.904 0.685 4.508
O 1.018 1.263 -3.437
H 1.324 -1.515 -3.915
C -0.288 -0.163 4.219
C -0.417 0.575 -1.379
H -0.413 -1.130 -3.780
H 0.988 1.989 -0.341
H -0.955 -1.424 -0.202
C -0.326 0.539 0.664
C -0.497 -0.469 2.771

Structure: CC(=O)OC1=C[C@H](S(C)(=O)=O)C1

28
C10H16N2
H -3.207 -0.901 -2.374
H -3.193 -0.923 1.907
C 2.921 0.039 0.796
C 0.750 0.354 -0.233
C -2.693 -0.745 -1.436
H 2.945 1.002 1.299
H 0.592 -2.246 0.165
C -0.681 -0.134 -0.238
C -1.355 -0.346 0.967
H -1.055 2.346 -0.592
H 1.785 2.226 0.044
N 1.558 -0.456 0.681
C 0.776 1.834 0.160
C 1.598 -1.837 0.220
H 2.063 -1.925 -0.774
N -0.085 2.597 -0.737
H 0.506 1.907 1.220
H -0.821 -0.207 1.897
H -0.002 3.585 -0.540
C -1.362 -0.335 -1.435
H 1.141 0.281 -1.263
H 3.414 0.139 -0.184
C -3.356 -0.957 -0.234
C -2.682 -0.756 0.969
H -4.387 -1.280 -0.231
H 3.497 -0.663 1.395
H -0.845 -0.166 -2.371
H 2.176 -2.433 0.924

Structure: CN(C)[C@H](CN)c1ccccc1